**Bonds broken and formed, computed (gas phase, 298.15 K, bond dissociation enthalpies in kJ/mol, from a machine-learned potential, ±2 kJ/mol)**

OCCBCC1CCC1 + F (hydrogen fluoride) -> OCCF + BCC1CCC1
Broken: C-B in OCCBCC1CCC1 431, F-H in F (hydrogen fluoride) 570
Formed: C-F in OCCF 476, B-H in BCC1CCC1 437
ΔH = 1001 - 913 = 88 kJ/mol

OCCBCCl + F (hydrogen fluoride) -> OCCBF + CCl (chloromethane)
Broken: B-C in OCCBCCl 423, F-H in F (hydrogen fluoride) 570
Formed: B-F in OCCBF 711, C-H in CCl (chloromethane) 415
ΔH = 993 - 1126 = -133 kJ/mol